**Electron affinities of radicals, computed (isolated molecules, 298.15 K, ±0.6 kcal/mol)**

radical	anion	electron affinity (kcal/mol)
CN(C)c1cccc([N]C(=O)CF)c1	CN(C)c1cccc([N-]C(=O)CF)c1	65.6
CN(C)c1cccc(NC(=O)[CH]F)c1	CN(C)c1cccc(NC(=O)[CH-]F)c1	40.5
CN(C)c1cccc([N]C(=O)CN)c1	CN(C)c1cccc([N-]C(=O)CN)c1	63.2
CN(C)c1cccc(NC(=O)[CH]N)c1	CN(C)c1cccc(NC(=O)[CH-]N)c1	30.0
CN(C)c1cccc([N]C(=O)CO)c1	CN(C)c1cccc([N-]C(=O)CO)c1	69.5
CN(C)c1cccc(NC(=O)[CH]O)c1	CN(C)c1cccc(NC(=O)[CH-]O)c1	31.6
CN(C)c1cccc(NC(=O)C[O])c1	CN(C)c1cccc(NC(=O)C[O-])c1	66.4